Enthalpies of homolysis (computed, gas phase, 298.15 K, from a machine-learned potential, ±0.6 kcal/mol)

NC(C(=O)NC[N+](=O)[O-])[N+](=O)[O-]

| bond | radicals formed | enthalpy of homolysis (kcal/mol) |
| --- | --- | --- |
| C-N | N[CH]C(=O)NC[N+](=O)[O-] + O=[N+][O-] | 41.6 |
| C-N | [CH2]NC(=O)C(N)[N+](=O)[O-] + O=[N+][O-] | 53.1 |
| C-C | N[CH][N+](=O)[O-] + O=[C]NC[N+](=O)[O-] | 71.7 |
| C-H | N[C](C(=O)NC[N+](=O)[O-])[N+](=O)[O-] + [H] (hydrogen atom) | 74.8 |
| C-N | [NH2] (amino radical) + O=C([CH][N+](=O)[O-])NC[N+](=O)[O-] | 86.9 |
| C-H | NC(C(=O)N[CH][N+](=O)[O-])[N+](=O)[O-] + [H] (hydrogen atom) | 89.6 |
| C-N | [NH]C(=O)C(N)[N+](=O)[O-] + [CH2][N+](=O)[O-] | 97.8 |
| C-N | NC([C]=O)[N+](=O)[O-] + [NH]C[N+](=O)[O-] | 99.0 |
| N-H | [NH]C(C(=O)NC[N+](=O)[O-])[N+](=O)[O-] + [H] (hydrogen atom) | 106.3 |
| N-H | NC(C(=O)[N]C[N+](=O)[O-])[N+](=O)[O-] + [H] (hydrogen atom) | 113.0 |

NC(C(=O)NC[N+](=O)[O-])c1ccccc1

| bond | radicals formed | enthalpy of homolysis (kcal/mol) |
| --- | --- | --- |
| C-N | [CH2]NC(=O)C(N)c1ccccc1 + O=[N+][O-] | 55.8 |
| C-C | N[CH]c1ccccc1 + O=[C]NC[N+](=O)[O-] | 74.0 |
| C-N | [NH2] (amino radical) + O=C([CH]c1ccccc1)NC[N+](=O)[O-] | 75.8 |
| C-H | N[C](C(=O)NC[N+](=O)[O-])c1ccccc1 + [H] (hydrogen atom) | 76.1 |
| C-C | N[CH]C(=O)NC[N+](=O)[O-] + [c]1ccccc1 (phenyl radical) | 85.1 |
| C-H | NC(C(=O)N[CH][N+](=O)[O-])c1ccccc1 + [H] (hydrogen atom) | 88.3 |
| C-N | [NH]C(=O)C(N)c1ccccc1 + [CH2][N+](=O)[O-] | 99.3 |
| C-N | NC([C]=O)c1ccccc1 + [NH]C[N+](=O)[O-] | 99.4 |
| N-H | [NH]C(C(=O)NC[N+](=O)[O-])c1ccccc1 + [H] (hydrogen atom) | 101.0 |
| C-H | NC(C(=O)NC[N+](=O)[O-])c1c[c]ccc1 + [H] (hydrogen atom) | 112.6 |
| C-H | NC(C(=O)NC[N+](=O)[O-])c1cc[c]cc1 + [H] (hydrogen atom) | 113.0 |
| N-H | NC(C(=O)[N]C[N+](=O)[O-])c1ccccc1 + [H] (hydrogen atom) | 113.2 |
| C-H | NC(C(=O)NC[N+](=O)[O-])c1[c]cccc1 + [H] (hydrogen atom) | 113.3 |

NC(C(=O)NCc1ccccc1)C(F)(F)F

| bond | radicals formed | enthalpy of homolysis (kcal/mol) |
| --- | --- | --- |
| C-C | N[CH]C(F)(F)F + O=[C]NCc1ccccc1 | 78.9 |
| C-H | NC(C(=O)N[CH]c1ccccc1)C(F)(F)F + [H] (hydrogen atom) | 82.9 |
| C-H | N[C](C(=O)NCc1ccccc1)C(F)(F)F + [H] (hydrogen atom) | 83.0 |
| C-C | N[CH]C(=O)NCc1ccccc1 + F[C](F)F | 84.5 |
| C-N | [NH]C(=O)C(N)C(F)(F)F + [CH2]c1ccccc1 (benzyl radical) | 86.4 |
| C-N | [NH2] (amino radical) + O=C([CH]C(F)(F)F)NCc1ccccc1 | 86.5 |
| C-C | [CH2]NC(=O)C(N)C(F)(F)F + [c]1ccccc1 (phenyl radical) | 96.1 |
| C-N | NC([C]=O)C(F)(F)F + [NH]Cc1ccccc1 | 100.1 |
| N-H | [NH]C(C(=O)NCc1ccccc1)C(F)(F)F + [H] (hydrogen atom) | 102.9 |
| N-H | NC(C(=O)[N]Cc1ccccc1)C(F)(F)F + [H] (hydrogen atom) | 109.2 |
| C-H | NC(C(=O)NCc1[c]cccc1)C(F)(F)F + [H] (hydrogen atom) | 112.5 |
| C-H | NC(C(=O)NCc1c[c]ccc1)C(F)(F)F + [H] (hydrogen atom) | 112.6 |
| C-H | NC(C(=O)NCc1cc[c]cc1)C(F)(F)F + [H] (hydrogen atom) | 112.8 |
| C-F | NC([C](F)F)C(=O)NCc1ccccc1 + [F] (fluorine atom) | 125.8 |

NC(C(=O)NCc1ccccc1)C(F)F

| bond | radicals formed | enthalpy of homolysis (kcal/mol) |
| --- | --- | --- |
| C-C | N[CH]C(F)F + O=[C]NCc1ccccc1 | 83.4 |
| C-C | N[CH]C(=O)NCc1ccccc1 + F[CH]F | 83.9 |
| C-H | NC(C(=O)N[CH]c1ccccc1)C(F)F + [H] (hydrogen atom) | 85.7 |
| C-N | [NH2] (amino radical) + O=C([CH]C(F)F)NCc1ccccc1 | 87.6 |
| C-N | [NH]C(=O)C(N)C(F)F + [CH2]c1ccccc1 (benzyl radical) | 88.5 |
| C-H | N[C](C(=O)NCc1ccccc1)C(F)F + [H] (hydrogen atom) | 88.5 |
| C-C | [CH2]NC(=O)C(N)C(F)F + [c]1ccccc1 (phenyl radical) | 96.0 |
| C-N | NC([C]=O)C(F)F + [NH]Cc1ccccc1 | 102.4 |
| N-H | [NH]C(C(=O)NCc1ccccc1)C(F)F + [H] (hydrogen atom) | 102.7 |
| C-H | NC([C](F)F)C(=O)NCc1ccccc1 + [H] (hydrogen atom) | 104.3 |
| N-H | NC(C(=O)[N]Cc1ccccc1)C(F)F + [H] (hydrogen atom) | 111.7 |
| C-H | NC(C(=O)NCc1[c]cccc1)C(F)F + [H] (hydrogen atom) | 112.5 |
| C-H | NC(C(=O)NCc1c[c]ccc1)C(F)F + [H] (hydrogen atom) | 112.6 |
| C-H | NC(C(=O)NCc1cc[c]cc1)C(F)F + [H] (hydrogen atom) | 112.9 |
| C-F | NC([CH]F)C(=O)NCc1ccccc1 + [F] (fluorine atom) | 121.8 |

NC(C(=O)NCc1ccccc1)C1CC1

| bond | radicals formed | enthalpy of homolysis (kcal/mol) |
| --- | --- | --- |
| C-N | [NH2] (amino radical) + O=C([CH]C1CC1)NCc1ccccc1 | 78.6 |
| C-H | N[C](C(=O)NCc1ccccc1)C1CC1 + [H] (hydrogen atom) | 80.1 |
| C-C | N[CH]C1CC1 + O=[C]NCc1ccccc1 | 81.1 |
| C-H | NC(C(=O)N[CH]c1ccccc1)C1CC1 + [H] (hydrogen atom) | 83.7 |
| C-N | [NH]C(=O)C(N)C1CC1 + [CH2]c1ccccc1 (benzyl radical) | 84.7 |
| C-C | N[CH]C(=O)NCc1ccccc1 + [CH]1CC1 | 85.8 |
| C-C | [CH2]NC(=O)C(N)C1CC1 + [c]1ccccc1 (phenyl radical) | 94.3 |
| C-N | NC([C]=O)C1CC1 + [NH]Cc1ccccc1 | 98.1 |
| N-H | [NH]C(C(=O)NCc1ccccc1)C1CC1 + [H] (hydrogen atom) | 99.5 |
| C-H | NC([C]1CC1)C(=O)NCc1ccccc1 + [H] (hydrogen atom) | 105.0 |
| N-H | NC(C(=O)[N]Cc1ccccc1)C1CC1 + [H] (hydrogen atom) | 107.2 |
| C-H | NC(C(=O)NCc1ccccc1)C1[CH]C1 + [H] (hydrogen atom) | 107.6 |
| C-H | NC(C(=O)NCc1[c]cccc1)C1CC1 + [H] (hydrogen atom) | 110.7 |
| C-H | NC(C(=O)NCc1cc[c]cc1)C1CC1 + [H] (hydrogen atom) | 111.0 |
| C-H | NC(C(=O)NCc1c[c]ccc1)C1CC1 + [H] (hydrogen atom) | 111.5 |

NC(C(=O)NCc1ccccc1)[N+](=O)[O-]

| bond | radicals formed | enthalpy of homolysis (kcal/mol) |
| --- | --- | --- |
| C-N | N[CH]C(=O)NCc1ccccc1 + O=[N+][O-] | 50.1 |
| C-C | N[CH][N+](=O)[O-] + O=[C]NCc1ccccc1 | 72.0 |
| C-H | N[C](C(=O)NCc1ccccc1)[N+](=O)[O-] + [H] (hydrogen atom) | 75.9 |
| C-H | NC(C(=O)N[CH]c1ccccc1)[N+](=O)[O-] + [H] (hydrogen atom) | 83.1 |
| C-N | [NH]C(=O)C(N)[N+](=O)[O-] + [CH2]c1ccccc1 (benzyl radical) | 87.3 |
| C-N | [NH2] (amino radical) + O=C([CH][N+](=O)[O-])NCc1ccccc1 | 87.7 |
| C-C | [CH2]NC(=O)C(N)[N+](=O)[O-] + [c]1ccccc1 (phenyl radical) | 96.6 |
| C-N | NC([C]=O)[N+](=O)[O-] + [NH]Cc1ccccc1 | 102.9 |
| N-H | [NH]C(C(=O)NCc1ccccc1)[N+](=O)[O-] + [H] (hydrogen atom) | 104.7 |
| N-H | NC(C(=O)[N]Cc1ccccc1)[N+](=O)[O-] + [H] (hydrogen atom) | 109.8 |
| C-H | NC(C(=O)NCc1c[c]ccc1)[N+](=O)[O-] + [H] (hydrogen atom) | 112.8 |
| C-H | NC(C(=O)NCc1cc[c]cc1)[N+](=O)[O-] + [H] (hydrogen atom) | 112.9 |
| C-H | NC(C(=O)NCc1[c]cccc1)[N+](=O)[O-] + [H] (hydrogen atom) | 113.6 |